## Isomers of C5H7F2NO2, computed (isolated molecules, 298.15 K, from a machine-learned potential, ±0.2 kcal/mol)

| isomer | enthalpy above the lowest of these (kcal/mol) |
| --- | --- |
| N[C@H](O)/C=C/C(=O)C(F)F | 0.0 |
| N[C@H](O)/C=C\C(=O)C(F)F | 0.0 |